**Conformers (calculated, isolated molecules, atoms numbered as in the SMILES, hydrogens last, from a machine-learned potential, ±0.4 kJ/mol)**

c1ccc2nc(CC[C@H]3CC[C@@H]4S[C@H]4C3)ccc2c1

conformer: shape | relative energy (kJ/mol)
1: N5-C6-C7-C8 -106°; C6-C7-C8-C9 55°; C7-C8-C9-C10 59°; C8 on C9 equatorial; S13 on C12 equatorial; S13 on C14 equatorial | 0.00
2: N5-C6-C7-C8 -48°; C6-C7-C8-C9 -59°; C7-C8-C9-C10 175°; C8 on C9 equatorial; S13 on C12 equatorial; S13 on C14 equatorial | 2.01
3: N5-C6-C7-C8 104°; C6-C7-C8-C9 -59°; C7-C8-C9-C10 -50°; C8 on C9 equatorial; S13 on C12 equatorial; S13 on C14 equatorial | 4.15
4: N5-C6-C7-C8 -85°; C6-C7-C8-C9 -179°; C7-C8-C9-C10 172°; C8 on C9 equatorial; S13 on C12 equatorial; S13 on C14 equatorial | 4.87
5: N5-C6-C7-C8 -91°; C6-C7-C8-C9 174°; C7-C8-C9-C10 60°; C8 on C9 equatorial; S13 on C12 equatorial; S13 on C14 equatorial | 4.96

Nc1ccc(/C=C/C=C=O)cc1

1: H13-N1-C2-C3 28°; C4-C5-C6-C7 -5°; C6-C7-C8-C9 -180° | 0.00
2: H13-N1-C2-C3 156°; C4-C5-C6-C7 -164°; C6-C7-C8-C9 19° | 6.53

CCCNS(=O)(=O)Cc1ccccc1

1: C1-C2-C3-N4 -180°; C2-C3-N4-S5 166°; C3-N4-S5-O6 16°; N4-S5-C8-C9 56°; S5-C8-C9-C10 -99° | 0.00
2: C1-C2-C3-N4 179°; C2-C3-N4-S5 86°; C3-N4-S5-O6 -15°; N4-S5-C8-C9 -56°; S5-C8-C9-C10 -81° | 0.16
3: C1-C2-C3-N4 63°; C2-C3-N4-S5 167°; C3-N4-S5-O6 148°; N4-S5-C8-C9 55°; S5-C8-C9-C10 -99° | 1.63
4: C1-C2-C3-N4 64°; C2-C3-N4-S5 -156°; C3-N4-S5-O6 46°; N4-S5-C8-C9 -55°; S5-C8-C9-C10 106° | 2.41
5: C1-C2-C3-N4 -178°; C2-C3-N4-S5 -164°; C3-N4-S5-O6 48°; N4-S5-C8-C9 -55°; S5-C8-C9-C10 -72° | 2.54

COC[C@H](C[N+](=O)[O-])OC(C)=O

1: C1-O2-C3-C4 172°; O2-C3-C4-C5 -61°; C3-C4-C5-N6 -69°; C4-C5-N6-O7 -93°; C3-C4-O9-C10 -164° | 0.00
2: C1-O2-C3-C4 175°; O2-C3-C4-C5 48°; C3-C4-C5-N6 175°; C4-C5-N6-O7 -45°; C3-C4-O9-C10 -82° | 1.87
3: C1-O2-C3-C4 -176°; O2-C3-C4-C5 -60°; C3-C4-C5-N6 180°; C4-C5-N6-O7 138°; C3-C4-O9-C10 -86° | 2.06
4: C1-O2-C3-C4 -83°; O2-C3-C4-C5 -65°; C3-C4-C5-N6 176°; C4-C5-N6-O7 -44°; C3-C4-O9-C10 -85° | 4.49
5: C1-O2-C3-C4 -173°; O2-C3-C4-C5 -166°; C3-C4-C5-N6 -64°; C4-C5-N6-O7 -98°; C3-C4-O9-C10 -159° | 4.91

C#CCC[C@H](N)CC(=O)O

1: C2-C3-C4-C5 57°; C3-C4-C5-N6 175°; C4-C5-N6-H17 44°; C4-C5-C7-C8 53°; C5-C7-C8-O9 -133°; hydrogen bond O10-H···N6 1.82 Å | 0.00
2: C2-C3-C4-C5 -53°; C3-C4-C5-N6 -59°; C4-C5-N6-H17 169°; C4-C5-C7-C8 58°; C5-C7-C8-O9 -141°; hydrogen bond O10-H···N6 1.80 Å | 2.35
3: C2-C3-C4-C5 -60°; C3-C4-C5-N6 76°; C4-C5-N6-H17 -50°; C4-C5-C7-C8 -167°; C5-C7-C8-O9 140°; hydrogen bond O10-H···N6 1.79 Å | 3.60
4: C2-C3-C4-C5 55°; C3-C4-C5-N6 179°; C4-C5-N6-H17 -57°; C4-C5-C7-C8 61°; C5-C7-C8-O9 13° | 6.30
5: C2-C3-C4-C5 -174°; C3-C4-C5-N6 -67°; C4-C5-N6-H17 49°; C4-C5-C7-C8 57°; C5-C7-C8-O9 -140°; hydrogen bond O10-H···N6 1.81 Å | 8.26

NC(=O)c1[nH]nnc1NO

1: H11-N1-C2-O3 170°; N1-C2-C4-N5 176°; N7-C8-N9-O10 -124°; C8-N9-O10-H15 54°; hydrogen bond N1-H···O10 2.07 Å | 0.00
2: H11-N1-C2-O3 -8°; N1-C2-C4-N5 -172°; N7-C8-N9-O10 135°; C8-N9-O10-H15 147°; hydrogen bond N1-H···O10 2.03 Å | 0.04
3: H11-N1-C2-O3 1°; N1-C2-C4-N5 -179°; N7-C8-N9-O10 -77°; C8-N9-O10-H15 51° | 0.05
4: H11-N1-C2-O3 -9°; N1-C2-C4-N5 -174°; N7-C8-N9-O10 -89°; C8-N9-O10-H15 -122° | 1.14
5: H11-N1-C2-O3 10°; N1-C2-C4-N5 -9°; N7-C8-N9-O10 -43°; C8-N9-O10-H15 106°; hydrogen bond N9-H···O3 2.25 Å | 22.51